## Conformers (calculated, gas phase, atoms numbered as in the SMILES, hydrogens last, ±0.1 kcal/mol)

### CC(C)(C)[C@@H](CC[C@@H]1CCCC[C@@H]1N)[C@]12CCCC[C@H]1CCCC2

conformer  shape                                                                                                                                                                                                                                                          energy above the lowest (kcal/mol)
1          C1-C2-C5-C6 -37°; C2-C5-C6-C7 -61°; C5-C6-C7-C8 -168°; C6-C7-C8-C9 -133°; C12-C13-N14-H49 54°; C7 on C8 axial; N14 on C13 equatorial; C5 on C15 axial; C24 on C15 equatorial; C21 on C20 axial; C5 on C15 equatorial; C16 on C15 axial; C19 on C20 equatorial  0.00
2          C1-C2-C5-C6 86°; C2-C5-C6-C7 -65°; C5-C6-C7-C8 -67°; C6-C7-C8-C9 -70°; C12-C13-N14-H49 53°; C7 on C8 axial; N14 on C13 equatorial; C5 on C15 axial; C24 on C15 equatorial; C21 on C20 axial; C5 on C15 equatorial; C16 on C15 axial; C19 on C20 equatorial     0.28
3          C1-C2-C5-C6 88°; C2-C5-C6-C7 -76°; C5-C6-C7-C8 -160°; C6-C7-C8-C9 -170°; C12-C13-N14-H49 53°                                                                                                                                                                   5.45
4          C1-C2-C5-C6 -60°; C2-C5-C6-C7 -112°; C5-C6-C7-C8 157°; C6-C7-C8-C9 -178°; C12-C13-N14-H49 -55°                                                                                                                                                                 5.74
5          C1-C2-C5-C6 165°; C2-C5-C6-C7 80°; C5-C6-C7-C8 179°; C6-C7-C8-C9 46°; C12-C13-N14-H49 57°                                                                                                                                                                      6.07

### CC(C)(C)[C@@H](CC[C@@H]1CCCC[C@H]1N)[C@]12CCCC[C@@H]1CCCC2

conformer  shape                                                                                           energy above the lowest (kcal/mol)
1          C1-C2-C5-C6 161°; C2-C5-C6-C7 -102°; C5-C6-C7-C8 177°; C6-C7-C8-C9 -128°; C12-C13-N14-H49 -54°  0.00
2          C1-C2-C5-C6 -43°; C2-C5-C6-C7 -61°; C5-C6-C7-C8 -161°; C6-C7-C8-C9 -70°; C12-C13-N14-H49 57°    1.52
3          C1-C2-C5-C6 141°; C2-C5-C6-C7 70°; C5-C6-C7-C8 -162°; C6-C7-C8-C9 -64°; C12-C13-N14-H49 -48°    1.79
4          C1-C2-C5-C6 -168°; C2-C5-C6-C7 -57°; C5-C6-C7-C8 -57°; C6-C7-C8-C9 -71°; C12-C13-N14-H49 65°    4.17

### CC(C)(C)[C@@H](CC[C@H]1CCCOC1)n1nnc2ccccc21

conformer  shape                                                                                                               energy above the lowest (kcal/mol)
1          C1-C2-C5-C6 -173°; C2-C5-C6-C7 -172°; C5-C6-C7-C8 -178°; C6-C7-C8-C9 172°; C2-C5-N14-N15 -79°; C7 on C8 equatorial  0.00
2          C1-C2-C5-C6 62°; C2-C5-C6-C7 -178°; C5-C6-C7-C8 56°; C6-C7-C8-C9 57°; C2-C5-N14-N15 101°; C7 on C8 equatorial       0.54
3          C1-C2-C5-C6 60°; C2-C5-C6-C7 -178°; C5-C6-C7-C8 173°; C6-C7-C8-C9 64°; C2-C5-N14-N15 100°; C7 on C8 equatorial      0.58
4          C1-C2-C5-C6 62°; C2-C5-C6-C7 -174°; C5-C6-C7-C8 -178°; C6-C7-C8-C9 173°; C2-C5-N14-N15 101°; C7 on C8 equatorial    0.89
5          C1-C2-C5-C6 -170°; C2-C5-C6-C7 -162°; C5-C6-C7-C8 -75°; C6-C7-C8-C9 176°; C2-C5-N14-N15 -76°; C7 on C8 equatorial   0.97

### CC(C)(C)[C@@](CCO)(COC(F)(F)F)Oc1cc(O)cnc1S

conformer  shape                                                                                          energy above the lowest (kcal/mol)
1          C1-C2-C5-C6 -44°; C2-C5-C6-C7 -65°; C5-C6-C7-O8 -154°; C6-C7-O8-H37 -177°; C2-C5-C9-O10 -167°  0.00
2          C1-C2-C5-C6 156°; C2-C5-C6-C7 60°; C5-C6-C7-O8 63°; C6-C7-O8-H37 173°; C2-C5-C9-O10 63°        0.02
3          C1-C2-C5-C6 162°; C2-C5-C6-C7 58°; C5-C6-C7-O8 56°; C6-C7-O8-H37 170°; C2-C5-C9-O10 -171°      1.97
4          C1-C2-C5-C6 37°; C2-C5-C6-C7 -174°; C5-C6-C7-O8 -82°; C6-C7-O8-H37 178°; C2-C5-C9-O10 56°      2.83
5          C1-C2-C5-C6 -172°; C2-C5-C6-C7 171°; C5-C6-C7-O8 173°; C6-C7-O8-H37 -78°; C2-C5-C9-O10 -69°    3.10

### CC(C)(C)[C@@H](CCO)[Si](C)(C)/C=C(/Cl)c1ncsn1

conformer  shape                                                                                         energy above the lowest (kcal/mol)
1          C1-C2-C5-C6 60°; C2-C5-C6-C7 -107°; C5-C6-C7-O8 -61°; C6-C7-O8-H34 -55°; C2-C5-Si9-C10 -172°  0.00
2          C1-C2-C5-C6 164°; C2-C5-C6-C7 -98°; C5-C6-C7-O8 179°; C6-C7-O8-H34 67°; C2-C5-Si9-C10 -79°    0.69
3          C1-C2-C5-C6 67°; C2-C5-C6-C7 -133°; C5-C6-C7-O8 67°; C6-C7-O8-H34 -163°; C2-C5-Si9-C10 -52°   0.94
4          C1-C2-C5-C6 76°; C2-C5-C6-C7 -72°; C5-C6-C7-O8 -153°; C6-C7-O8-H34 61°; C2-C5-Si9-C10 -58°    1.32
5          C1-C2-C5-C6 -67°; C2-C5-C6-C7 -109°; C5-C6-C7-O8 -180°; C6-C7-O8-H34 180°; C2-C5-Si9-C10 53°  2.23

### CC(C)(C)[C@@H](CCO)[Si](C)(C)/C=C(\Cl)c1ncsn1

conformer  shape                                                                                           energy above the lowest (kcal/mol)
1          C1-C2-C5-C6 -177°; C2-C5-C6-C7 -127°; C5-C6-C7-O8 179°; C6-C7-O8-H34 65°; C2-C5-Si9-C10 -175°   0.00
2          C1-C2-C5-C6 67°; C2-C5-C6-C7 -136°; C5-C6-C7-O8 65°; C6-C7-O8-H34 -176°; C2-C5-Si9-C10 82°      0.66
3          C1-C2-C5-C6 175°; C2-C5-C6-C7 -107°; C5-C6-C7-O8 -67°; C6-C7-O8-H34 65°; C2-C5-Si9-C10 -63°     0.78
4          C1-C2-C5-C6 -56°; C2-C5-C6-C7 -128°; C5-C6-C7-O8 -175°; C6-C7-O8-H34 -60°; C2-C5-Si9-C10 -173°  0.83
5          C1-C2-C5-C6 -64°; C2-C5-C6-C7 -124°; C5-C6-C7-O8 60°; C6-C7-O8-H34 58°; C2-C5-Si9-C10 55°       1.27